Bonds broken and formed (calculated, isolated molecules, 298.15 K, bond dissociation enthalpies in kJ/mol, ±2 kJ/mol)

FCOc1cccnn1 + ClCl -> FC(Cl)Oc1cccnn1 + Cl
Broken: C-H in FCOc1cccnn1 422, Cl-Cl in ClCl 242
Formed: C-Cl in FC(Cl)Oc1cccnn1 355, H-Cl in Cl 431
ΔH = 664 - 786 = -122 kJ/mol